# Conformers of CC(C)[C@H]1NCC[C@H]([N+](=O)[O-])CO1 (calculated, gas phase, atoms numbered as in the SMILES, hydrogens last, ±0.1 kcal/mol)

| conformer | shape | energy above the lowest (kcal/mol) |
| --- | --- | --- |
| 1 | C1-C2-C4-N5 175°; C7-C8-N9-O10 -162° | 0.00 |
| 2 | C1-C2-C4-N5 67°; C7-C8-N9-O10 120° | 0.11 |
| 3 | C1-C2-C4-N5 -62°; C7-C8-N9-O10 -62° | 0.32 |
| 4 | C1-C2-C4-N5 178°; C7-C8-N9-O10 -30° | 0.87 |
| 5 | C1-C2-C4-N5 174°; C7-C8-N9-O10 -81° | 0.89 |